Enthalpies of isomers (calculated, gas phase, 298.15 K)

**C14H12N4 (±3 kJ/mol)**

isomer                           enthalpy above the lowest of these (kJ/mol)
c1cnc(NCc2ccc3ccncc3c2)nc1       0.0
Cc1nccnc1Nc1ccc2cnccc2c1         8.2
C[C@@H](c1ccccn1)c1cccc2nncnc12  115.6
c1ccc(NCc2cc3cccnc3nn2)cc1       135.3
CN(c1ccccc1)c1nncc2cnccc12       137.8
c1cncc(CCc2cccc3cnnnc23)c1       184.5
c1ccc(NCc2ccc3cnnnc3c2)cc1       195.4
C[C@@H](c1cccnn1)c1cnnc2ccccc12  202.1

**C6H8O3S (±1.9 kJ/mol)**

isomer                       enthalpy above the lowest of these (kJ/mol)
CSC(=O)CC(=O)C(C)=O          0.0
CC(=O)[C@@H]1C=C1S(C)(=O)=O  272.5

**C10H10FNO3 (±1 kJ/mol)**

isomer                                enthalpy above the lowest of these (kJ/mol)
O=C(O)[C@@H](N[C@@H]1CO1)c1ccc(F)cc1  0.0
O=C(O)[C@@H](N[C@H]1CO1)c1ccc(F)cc1   5.6

**C7H11NO (±0.8 kJ/mol)**

isomer                  enthalpy above the lowest of these (kJ/mol)
C[C@@H]1COCC[C@H]1C#N   0.0
C[C@@H]1COCC[C@@H]1C#N  0.6

**C9H10Br2 (±2 kJ/mol)**

isomer                    enthalpy above the lowest of these (kJ/mol)
Cc1ccc([C@@H](Br)CBr)cc1  0.0
BrCC[C@@H](Br)c1ccccc1    4.6
Cc1ccc(CC(Br)Br)cc1       13.5
BrC(Br)CCc1ccccc1         18.4

**C8H16N2O2S2 (±1 kJ/mol)**

isomer                              enthalpy above the lowest of these (kJ/mol)
O=S(=O)(N[C@@H]1CCCS1)[C@@H]1CCCN1  0.0
O=S(=O)(N[C@@H]1CCCS1)[C@H]1CCCN1   1.1

**C7H10O2 (±0.8 kJ/mol)**

isomer                       enthalpy above the lowest of these (kJ/mol)
C[C@@H]1C[C@@H]1/C=C/C(=O)O  0.0
C[C@@H]1C[C@H]1/C=C\C(=O)O   1.1
C[C@@H]1C[C@H]1/C=C/C(=O)O   1.8
C[C@@H]1C[C@@H]1/C=C\C(=O)O  7.1

**C14H18F3NO (±1.2 kJ/mol)**

isomer                                   enthalpy above the lowest of these (kJ/mol)
FC(F)(F)O[C@@H]1CCCC[C@@H](Cc2ccncc2)C1  0.0
FC(F)(F)O[C@@H]1CCCC[C@H](Cc2ccncc2)C1   1.0